Relaxed molecules, calculated positions (Å). Atoms in no particular order

atom	x (Å)	y (Å)	z (Å)
C1	1.325	-0.666	-1.466
H2	2.695	-0.906	-3.103
H3	-0.267	-0.258	2.505
N4	-3.663	-1.691	0.833
C5	1.959	-0.264	-2.635
C6	1.811	-0.024	1.791
C7	-1.566	-0.761	0.206
C8	-2.467	-1.219	1.291
H9	-0.608	2.076	-1.119
H10	-1.933	-0.893	-0.805
H11	1.047	1.817	2.774
H12	1.557	-1.622	-1.020
H13	2.395	-0.259	0.914
C14	0.120	1.387	-1.524
N15	1.720	0.897	-3.251
C16	-0.347	-0.209	0.356
C17	0.306	0.057	1.650
H18	0.621	2.632	-3.201
H19	-3.931	-1.608	-0.127
C20	1.142	1.309	1.827
H21	2.178	-0.444	2.715
H22	-4.351	-1.957	1.513
H23	1.272	1.951	0.970
C24	0.810	1.697	-2.691
C25	0.378	0.176	-0.887
O26	-2.206	-1.212	2.483

Bonds of each atom but hydrogen, with their lengths:
C1: C5 1.389, H12 1.080, C25 1.393
N4: C8 1.365, H19 1.000, H22 1.003
C5: C1 1.389, H2 1.083, N15 1.336
C6: H13 1.080, C17 1.514, C20 1.492, H21 1.079
C7: C8 1.483, H10 1.084, C16 1.347
C8: N4 1.365, C7 1.483, O26 1.220
C14: H9 1.081, C24 1.391, C25 1.392
N15: C5 1.336, C24 1.335
C16: C7 1.347, C17 1.474, C25 1.490
C17: H3 1.076, C6 1.514, C16 1.474, C20 1.516
C20: C6 1.492, H11 1.079, C17 1.516, H23 1.079
C24: C14 1.391, N15 1.335, H18 1.082
C25: C1 1.393, C14 1.392, C16 1.490
O26: C8 1.220

Double bonds: C7=C16, C8=O26
Aromatic bonds: C1:C5, C1:C25, C5:N15, C14:C24, C14:C25, N15:C24

C7=C16 E: C8 and C25 on opposite sides

SMILES: NC(=O)/C=C(/c1ccncc1)C1CC1

Atoms in the order of the SMILES: N4, C8, O26, C7, C16, C25, C1, C5, N15, C24, C14, C17, C20, C6

atom	x (Å)	y (Å)	z (Å)
H1	0.504	-1.433	2.185
C2	1.363	-1.284	1.535
H3	-0.999	-0.088	0.932
C4	-0.205	0.213	0.259
C5	-1.354	2.727	-0.227
H6	2.649	-2.485	0.285
F7	0.790	-3.243	0.324
H8	2.177	-0.864	2.131
H9	-1.658	-0.374	-2.361
C10	-1.968	0.555	-1.887
P11	-0.514	1.351	-1.102
O12	2.093	-0.043	-0.326
H13	-0.634	3.257	0.392
H14	1.809	0.573	-1.018
H15	-2.748	0.338	-1.156
H16	-1.758	3.426	-0.959
C17	1.014	-0.316	0.451
H18	2.147	-3.273	1.801
H19	-2.372	1.215	-2.654
H20	-2.167	2.363	0.403
C21	1.833	-2.616	0.992

Bonds of each atom but hydrogen, with their lengths:
C2: H1 1.087, H8 1.093, C17 1.495, C21 1.513
C4: H3 1.083, P11 1.801, C17 1.343
C5: P11 1.834, H13 1.087, H16 1.090, H20 1.091
F7: C21 1.388
C10: H9 1.088, P11 1.834, H15 1.091, H19 1.090
P11: C4 1.801, C5 1.834, C10 1.834
O12: H14 0.969, C17 1.357
C17: C2 1.495, C4 1.343, O12 1.357
C21: C2 1.513, H6 1.088, F7 1.388, H18 1.088

Double bond: C4=C17

C4=C17 Z: P11 and O12 on the same side

SMILES: CP(C)/C=C(\O)CCF

Atoms in the order of the SMILES: C5, P11, C10, C4, C17, O12, C2, C21, F7

atom	x (Å)	y (Å)	z (Å)
C1	1.714	-1.616	2.223
P2	-2.850	0.480	-0.872
H3	1.770	-2.624	1.809
H4	-2.568	0.715	-3.248
H5	3.368	-1.705	0.024
C6	1.883	-0.565	1.126
H7	0.951	-1.832	-0.317
C8	-1.348	-0.555	-0.889
C9	-0.646	-0.646	0.461
H10	1.637	-0.170	-1.895
H11	-3.777	-0.520	-2.823
H12	2.570	0.936	2.507
C13	-3.396	0.472	-2.585
H14	-1.645	-1.553	-1.231
C15	1.785	0.824	1.758
H16	-1.029	-1.473	1.053
H17	-1.869	2.244	0.425
H18	4.045	-0.633	1.253
C19	3.266	-0.725	0.495
C20	0.817	-0.805	0.044
H21	1.032	1.152	-0.880
O22	-3.853	0.012	0.107
H23	3.449	0.036	-0.265
C24	-2.250	2.155	-0.591
H25	0.830	0.977	2.261
C26	0.873	0.111	-1.173
H27	0.756	-1.509	2.730
H28	-1.469	2.413	-1.304
H29	-0.781	0.272	1.035
H30	-4.200	1.195	-2.712
O31	-0.398	-0.012	-1.817
H32	1.919	1.620	1.024
H33	2.503	-1.513	2.970
H34	-3.090	2.839	-0.703

Bonds of each atom but hydrogen, with their lengths:
C1: H3 1.091, C6 1.529, H27 1.089, H33 1.091
P2: C8 1.824, C13 1.798, O22 1.478, C24 1.801
C6: C1 1.529, C15 1.529, C19 1.529, C20 1.538
C8: P2 1.824, C9 1.524, H14 1.096, O31 1.435
C9: C8 1.524, H16 1.087, C20 1.530, H29 1.091
C13: P2 1.798, H4 1.088, H11 1.089, H30 1.089
C15: C6 1.529, H12 1.091, H25 1.090, H32 1.091
C19: H5 1.092, C6 1.529, H18 1.091, H23 1.091
C20: C6 1.538, H7 1.097, C9 1.530, C26 1.524
O22: P2 1.478
C24: P2 1.801, H17 1.089, H28 1.089, H34 1.089
C26: H10 1.088, C20 1.524, H21 1.093, O31 1.430
O31: C8 1.435, C26 1.430

Double bond: P2=O22

C8 [C@H]: H14, P2, C9 anticlockwise seen from O31

SMILES: CC(C)(C)[C@@H]1CO[C@H](P(C)(C)=O)C1

Atoms in the order of the SMILES: C19, C6, C15, C1, C20, C26, O31, C8, P2, C24, C13, O22, C9

atom	x (Å)	y (Å)	z (Å)
H1	-1.954	2.054	1.112
H2	0.685	-3.976	-1.872
H3	-1.123	0.089	2.561
C4	0.452	-1.907	-1.137
H5	0.074	1.261	3.144
H6	1.565	1.741	-0.751
H7	-0.723	2.918	0.168
H8	-0.646	2.936	1.922
C9	-0.124	0.514	2.378
H10	0.969	-1.495	-1.995
O11	-0.807	-2.520	-1.458
C12	-0.162	0.879	-1.369
N13	1.248	1.207	-1.552
H14	0.180	-3.835	-0.112
C15	-0.886	2.318	1.060
H16	0.105	-1.674	0.932
N17	-0.025	1.145	1.069
H18	-0.470	0.179	-2.146
H19	0.614	-0.276	2.487
C20	0.289	-3.357	-1.077
C21	-0.366	0.210	-0.015
H22	-0.830	1.740	-1.455
C23	0.474	-1.068	0.105
H24	1.508	-0.792	0.317
H25	1.381	1.779	-2.373
H26	-1.431	-0.071	0.055

Bonds of each atom but hydrogen, with their lengths:
C4: H10 1.083, O11 1.437, C20 1.460, C23 1.499
C9: H3 1.101, H5 1.088, N17 1.457, H19 1.087
O11: C4 1.437, C20 1.431
C12: N13 1.459, H18 1.090, C21 1.524, H22 1.093
N13: H6 1.014, C12 1.459, H25 1.009
C15: H1 1.101, H7 1.087, H8 1.087, N17 1.455
N17: C9 1.457, C15 1.455, C21 1.472
C20: H2 1.083, C4 1.460, O11 1.431, H14 1.082
C21: C12 1.524, N17 1.472, C23 1.534, H26 1.104
C23: C4 1.499, H16 1.090, C21 1.534, H24 1.091

C21 [C@@H]: H26, C12, C23 clockwise seen from N17

SMILES: CN(C)[C@@H](CN)C[C@H]1CO1

Atoms in the order of the SMILES: C15, N17, C9, C21, C12, N13, C23, C4, C20, O11